Relaxed molecules: computed positions (Å); atoms in the order of the SMILES, hydrogens last

atom x y z
C1 0.786 -2.337 -2.437
C2 0.982 -1.706 -1.272
C3 -0.011 -0.707 -0.767
O4 0.617 0.565 -0.669
C5 -0.171 1.565 -0.211
C6 -1.453 1.461 0.144
O7 -2.080 2.619 0.583
C8 -3.386 2.501 0.927
C9 -3.930 3.827 1.361
O10 -3.998 1.468 0.879
C11 2.119 -1.979 -0.413
C12 2.518 -1.452 0.779
C13 3.713 -2.143 1.147
C14 3.952 -3.031 0.151
O15 2.993 -2.948 -0.808
H16 -0.077 -2.109 -3.044
H17 1.477 -3.086 -2.793
H18 -0.859 -0.646 -1.453
H19 -0.382 -0.997 0.221
H20 0.353 2.507 -0.158
H21 -2.065 0.577 0.126
H22 -3.338 4.214 2.188
H23 -3.858 4.536 0.540
H24 -4.964 3.708 1.663
H25 2.028 -0.656 1.311
H26 4.313 -1.995 2.027
H27 4.723 -3.759 -0.019

Bonds of each atom but hydrogen, with their lengths:
C1: C2 1.339, H16 1.079, H17 1.079
C2: C1 1.339, C3 1.496, C11 1.451
C3: C2 1.496, O4 1.422, H18 1.092, H19 1.094
O4: C3 1.422, C5 1.353
C5: O4 1.353, C6 1.334, H20 1.079
C6: C5 1.334, O7 1.388, H21 1.075
O7: C6 1.388, C8 1.356
C8: O7 1.356, C9 1.498, O10 1.202
C9: C8 1.498, H22 1.088, H23 1.087, H24 1.084
O10: C8 1.202
C11: C2 1.451, C12 1.363, O15 1.363
C12: C11 1.363, C13 1.429, H25 1.076
C13: C12 1.429, C14 1.356, H26 1.075
C14: C13 1.356, O15 1.359, H27 1.074
O15: C11 1.363, C14 1.359

Double bonds: C1=C2, C5=C6, C8=O10
Aromatic bonds: C11:C12, C11:O15, C12:C13, C13:C14, C14:O15

C5=C6 E: O4 and O7 on opposite sides

SMILES: C=C(CO/C=C/OC(C)=O)c1ccco1

---

atom x y z
O1 -1.554 -1.423 -2.944
C2 -0.928 -0.400 -2.838
O3 -0.150 0.072 -3.838
C4 -0.848 0.475 -1.620
C5 -1.973 0.200 -0.600
C6 -1.276 -0.418 0.614
C7 0.103 0.238 0.614
C8 1.112 -0.409 1.516
C9 2.275 0.393 2.026
C10 1.170 -0.017 2.963
C11 0.481 0.193 -0.868
H12 -0.218 -0.568 -4.556
H13 -0.861 1.509 -1.960
H14 -2.738 -0.446 -1.021
H15 -2.442 1.143 -0.321
H16 -1.156 -1.496 0.468
H17 -1.820 -0.266 1.544
H18 -0.012 1.286 0.917
H19 1.312 -1.451 1.295
H20 3.231 -0.095 2.128
H21 2.323 1.433 1.736
H22 0.484 0.750 3.295
H23 1.385 -0.781 3.694
H24 0.834 -0.814 -1.104
H25 1.269 0.891 -1.140

Bonds of each atom but hydrogen, with their lengths:
O1: C2 1.204
C2: O1 1.204, O3 1.352, C4 1.502
O3: C2 1.352, H12 0.964
C4: C2 1.502, C5 1.543, C11 1.553, H13 1.089
C5: C4 1.543, C6 1.530, H14 1.086, H15 1.090
C6: C5 1.530, C7 1.527, H16 1.094, H17 1.088
C7: C6 1.527, C8 1.500, C11 1.530, H18 1.097
C8: C7 1.500, C9 1.502, C10 1.500, H19 1.084
C9: C8 1.502, C10 1.506, H20 1.078, H21 1.081
C10: C8 1.500, C9 1.506, H22 1.081, H23 1.079
C11: C4 1.553, C7 1.530, H24 1.093, H25 1.087

Double bond: O1=C2

C7 [C@@H]: H18, C8, C11 clockwise seen from C6

SMILES: O=C(O)[C@H]1CC[C@@H](C2CC2)C1

---

atom x y z
C1 -4.319 -1.742 -2.162
C2 -3.181 -1.117 -1.497
C3 -2.226 -0.615 -0.952
C4 -1.132 0.031 -0.290
C5 -1.461 1.337 0.381
C6 0.075 -0.570 -0.281
C7 1.317 -0.066 0.315
C8 1.703 1.277 0.257
C9 2.896 1.707 0.822
C10 3.722 0.786 1.452
Cl11 5.210 1.317 2.159
C12 3.378 -0.559 1.507
C13 2.186 -0.974 0.932
H14 -5.105 -1.971 -1.444
H15 -4.734 -1.079 -2.919
H16 -4.020 -2.668 -2.647
H17 -1.553 2.139 -0.353
H18 -2.421 1.252 0.887
H19 -0.704 1.615 1.109
H20 0.140 -1.551 -0.739
H21 1.081 1.992 -0.262
H22 3.193 2.744 0.767
H23 4.039 -1.264 1.989
H24 1.917 -2.021 0.968

Bonds of each atom but hydrogen, with their lengths:
C1: C2 1.459, H14 1.089, H15 1.089, H16 1.087
C2: C1 1.459, C3 1.209
C3: C2 1.209, C4 1.433
C4: C3 1.433, C5 1.505, C6 1.348
C5: C4 1.505, H17 1.091, H18 1.089, H19 1.086
C6: C4 1.348, C7 1.467, H20 1.085
C7: C6 1.467, C8 1.399, C13 1.400
C8: C7 1.399, C9 1.388, H21 1.080
C9: C8 1.388, C10 1.388, H22 1.080
C10: C9 1.388, Cl11 1.731, C12 1.389
Cl11: C10 1.731
C12: C10 1.389, C13 1.387, H23 1.080
C13: C7 1.400, C12 1.387, H24 1.082

Double bond: C4=C6
Triple bond: C2#C3
Aromatic bonds: C7:C8, C7:C13, C8:C9, C9:C10, C10:C12, C12:C13

C4=C6 E: C3 and C7 on opposite sides

SMILES: CC#C/C(C)=C/c1ccc(Cl)cc1

---

atom x y z
C1 1.741 2.386 -0.465
C2 0.637 1.969 -1.080
C3 -0.183 0.794 -0.651
N4 0.356 0.072 0.454
C5 -0.422 -0.275 1.525
C6 0.224 -1.227 2.499
O7 -1.551 0.152 1.678
S8 -0.266 -0.372 -2.095
C9 -1.617 -1.376 -1.478
O10 0.962 -1.201 -1.969
H11 2.288 3.240 -0.834
H12 2.113 1.893 0.420
H13 0.279 2.482 -1.965
H14 -1.206 1.085 -0.409
H15 1.179 -0.478 0.252
H16 1.306 -1.255 2.402
H17 -0.172 -2.226 2.321
H18 -0.052 -0.931 3.506
H19 -2.525 -0.778 -1.438
H20 -1.359 -1.756 -0.493
H21 -1.732 -2.198 -2.180

Bonds of each atom but hydrogen, with their lengths:
C1: C2 1.331, H11 1.079, H12 1.079
C2: C1 1.331, C3 1.496, H13 1.084
C3: C2 1.496, N4 1.426, S8 1.858, H14 1.091
N4: C3 1.426, C5 1.368, H15 1.010
C5: N4 1.368, C6 1.507, O7 1.217
C6: C5 1.507, H16 1.087, H17 1.089, H18 1.085
O7: C5 1.217
S8: C3 1.858, C9 1.793, O10 1.487
C9: S8 1.793, H19 1.088, H20 1.087, H21 1.087
O10: S8 1.487

Double bonds: C1=C2, C5=O7, S8=O10

C3 [C@H]: H14, N4, S8 anticlockwise seen from C2

SMILES: C=C[C@H](NC(C)=O)[S@](C)=O